Relaxed molecules: computed positions (Å); atoms in no particular order

atom	x (Å)	y (Å)	z (Å)
H1	-2.683	2.378	-1.445
H2	-1.231	-0.945	-1.981
C3	1.077	-2.340	0.540
H4	-3.305	-0.119	-2.853
H5	1.770	-2.297	-0.304
C6	2.514	-0.770	1.870
C7	-0.425	0.847	0.683
H8	-1.145	2.863	0.350
H9	2.543	0.142	2.465
H10	0.081	-2.538	0.147
H11	-3.143	-0.730	-0.546
C12	-1.913	1.630	-1.300
H13	0.185	1.372	-2.010
H14	1.281	0.317	-0.411
C15	1.112	-1.030	1.324
H16	0.417	-1.109	2.165
C17	-0.928	1.943	-0.179
Si18	-2.413	-0.115	-1.675
C19	-0.501	2.100	-1.599
H20	-1.025	0.629	1.563
H21	2.846	-1.601	2.493
C22	0.663	0.109	0.459
H23	1.374	-3.177	1.173
H24	-0.376	3.102	-1.980
H25	3.226	-0.662	1.050

Bonds of each atom but hydrogen, with their lengths:
C3: H5 1.093, H10 1.089, C15 1.527, H23 1.091
C6: H9 1.089, C15 1.527, H21 1.090, H25 1.091
C7: C17 1.482, H20 1.087, C22 1.334
C12: H1 1.083, C17 1.525, Si18 1.854, C19 1.518
C15: C3 1.527, C6 1.527, H16 1.094, C22 1.499
C17: C7 1.482, H8 1.083, C12 1.525, C19 1.491
Si18: H2 1.476, H4 1.478, H11 1.478, C12 1.854
C19: C12 1.518, H13 1.081, C17 1.491, H24 1.079
C22: C7 1.334, H14 1.087, C15 1.499

Double bond: C7=C22

SMILES: CC(C)/C=C/[C@H]1C[C@H]1[SiH3]

Atoms in the order of the SMILES: C3, C15, C6, C22, C7, C17, C19, C12, Si18

atom	x (Å)	y (Å)	z (Å)
H1	-1.795	-1.022	-0.780
O2	-1.369	1.704	0.801
H3	1.041	-1.559	-1.175
C4	0.946	0.037	0.238
H5	1.012	1.503	1.789
H6	-1.359	-0.835	0.798
C7	1.367	-1.213	-0.204
C8	-1.752	0.642	-2.800
H9	-1.932	1.203	-3.734
H10	2.527	-2.953	0.261
N11	-1.844	-0.403	0.020
C12	2.196	-1.982	0.604
H13	-2.187	1.446	1.237
O14	0.162	0.796	-0.605
C15	-1.845	1.464	-1.543
C16	2.599	-1.506	1.848
H17	2.491	0.122	3.241
C18	2.174	-0.254	2.278
H19	-2.904	1.662	-1.360
C20	1.347	0.527	1.476
H21	-1.364	2.427	-1.717
H22	3.243	-2.105	2.475
O23	-1.529	-0.544	-2.846
C24	-1.227	0.845	-0.302

Bonds of each atom but hydrogen, with their lengths:
O2: H13 0.962, C24 1.405
C4: C7 1.391, O14 1.379, C20 1.391
C7: H3 1.081, C4 1.391, C12 1.390
C8: H9 1.104, C15 1.505, O23 1.208
N11: H1 1.013, H6 1.013, C24 1.429
C12: C7 1.390, H10 1.082, C16 1.392
O14: C4 1.379, C24 1.423
C15: C8 1.505, H19 1.093, H21 1.090, C24 1.518
C16: C12 1.392, C18 1.390, H22 1.080
C18: C16 1.390, H17 1.081, C20 1.392
C20: C4 1.391, H5 1.078, C18 1.392
O23: C8 1.208
C24: O2 1.405, N11 1.429, O14 1.423, C15 1.518

Double bond: C8=O23
Aromatic bonds: C4:C7, C4:C20, C7:C12, C12:C16, C16:C18, C18:C20

SMILES: N[C@](O)(CC=O)Oc1ccccc1

Atoms in the order of the SMILES: N11, C24, O2, C15, C8, O23, O14, C4, C20, C18, C16, C12, C7

atom	x (Å)	y (Å)	z (Å)
H1	2.992	-0.884	-0.915
H2	0.568	2.014	0.371
H3	1.140	2.799	-1.116
H4	3.704	0.057	1.667
C5	-0.287	-0.108	-1.215
H6	3.167	1.653	2.191
C7	1.424	2.486	-0.112
C8	-3.377	-0.917	0.798
H9	-3.728	-2.008	-1.095
H10	-3.333	-3.083	0.322
H11	-3.475	-1.090	1.858
H12	2.178	0.135	-2.117
H13	1.973	0.375	1.855
C14	0.923	-0.598	-0.520
C15	-3.294	-2.096	-0.110
C16	2.239	-0.109	-1.056
H17	-0.117	0.553	-2.055
C18	-2.047	-1.282	0.171
H19	-3.869	-0.029	0.430
C20	-1.558	-0.418	-0.904
O21	0.887	-1.334	0.455
H22	-1.303	-1.725	0.810
P23	2.906	1.400	-0.186
C24	2.925	0.808	1.547
H25	-2.336	0.020	-1.525
H26	1.697	3.379	0.450

Bonds of each atom but hydrogen, with their lengths:
C5: C14 1.479, H17 1.082, C20 1.345
C7: H2 1.090, H3 1.089, P23 1.839, H26 1.090
C8: H11 1.078, C15 1.490, C18 1.515, H19 1.080
C14: C5 1.479, C16 1.503, O21 1.222
C15: C8 1.490, H9 1.080, H10 1.078, C18 1.515
C16: H1 1.090, H12 1.090, C14 1.503, P23 1.865
C18: C8 1.515, C15 1.515, C20 1.463, H22 1.076
C20: C5 1.345, C18 1.463, H25 1.088
O21: C14 1.222
P23: C7 1.839, C16 1.865, C24 1.831
C24: H4 1.089, H6 1.090, H13 1.090, P23 1.831

Double bonds: C5=C20, C14=O21

SMILES: CP(C)CC(=O)/C=C\C1CC1

Atoms in the order of the SMILES: C7, P23, C24, C16, C14, O21, C5, C20, C18, C15, C8